# Calculated enthalpies of isomers (isolated molecules, 298.15 K)

## C13H21N3O2S (±0.8 kcal/mol)

isomer,relative enthalpy (kcal/mol)
O=C(N[C@H]1CCC[C@@H]1O)[C@]12NCS[C@]13CC[C@H]3CN2,0.0
CN(C)[C@H](NC(=O)Sc1ccn(CO)c1)C1CCC1,2.9

## C9H13BO2 (±0.2 kcal/mol)

isomer,relative enthalpy (kcal/mol)
C#CC[C@H]1CCC=C[C@H]1B(O)O,0.0
C#CC[C@H]1CCC=C[C@@H]1B(O)O,0.1

## C6H11F3N2O2 (±0.2 kcal/mol)

isomer,relative enthalpy (kcal/mol)
CO/C(CCN)=N/COC(F)(F)F,0.0
CO/C(CCN)=N\COC(F)(F)F,3.9

## C7H9N3O (±0.5 kcal/mol)

isomer,relative enthalpy (kcal/mol)
CC(=O)Nc1cnccc1N,0.0
CC(=O)Nc1cncc(N)c1,3.4
NCc1cnccc1C(N)=O,4.0
NCc1ccncc1C(N)=O,4.4